## Enthalpies of isomers (computed, gas phase, 298.15 K)

### C10H20N2O5S2 (±0.3 kcal/mol)

{"isomer": "CC[C@@H]1N[C@@H](O)CC[C@@H]2OCO[C@H](S(N)(=O)=O)[C@@H]2S1", "relative_enthalpy_kcal_per_mol": 0.0}
{"isomer": "CC[C@@H]1N[C@@H](O)CC[C@H]2OCO[C@H](S(N)(=O)=O)[C@@H]2S1", "relative_enthalpy_kcal_per_mol": 4.1}
{"isomer": "CC[C@@H]1N[C@@H](O)CC[C@H]2OCO[C@@H](S(N)(=O)=O)[C@H]2S1", "relative_enthalpy_kcal_per_mol": 1.4}
{"isomer": "CC[C@@H]1N[C@@H](O)CC[C@@H]2OCO[C@@H](S(N)(=O)=O)[C@H]2S1", "relative_enthalpy_kcal_per_mol": 3.2}

### C8H8F3NO2 (±0.6 kcal/mol)

{"isomer": "N=C(Cc1ccco1)OCC(F)(F)F", "relative_enthalpy_kcal_per_mol": 1.1}
{"isomer": "NC(=O)/C=C/C=C/C=C/OC(F)(F)F", "relative_enthalpy_kcal_per_mol": 0.0}

### C12H13NO2 (±0.7 kcal/mol)

{"isomer": "N#Cc1ccc(C/C(O)=C/CCO)cc1", "relative_enthalpy_kcal_per_mol": 10.7}
{"isomer": "C#CC[C@@H](O)C(=O)Cc1ccc(N)cc1", "relative_enthalpy_kcal_per_mol": 34.4}
{"isomer": "C/C(=C\\c1ccc([N+](=O)[O-])cc1)C1CC1", "relative_enthalpy_kcal_per_mol": 84.0}
{"isomer": "C=CC/C(C)=C\\c1ccc([N+](=O)[O-])cc1", "relative_enthalpy_kcal_per_mol": 77.7}
{"isomer": "Cc1ccc([C@@H](O)CC(=O)CC#N)cc1", "relative_enthalpy_kcal_per_mol": 2.2}
{"isomer": "CC#CCC(=O)C[C@@H](O)c1ccncc1", "relative_enthalpy_kcal_per_mol": 37.9}
{"isomer": "CC#CCC(=O)[C@@H](O)c1ccc(N)cc1", "relative_enthalpy_kcal_per_mol": 31.6}
{"isomer": "C=CC[C@@](O)(OC)c1ccc(C#N)cc1", "relative_enthalpy_kcal_per_mol": 17.9}
{"isomer": "Cc1ccc(CC(=O)[C@@H](O)CC#N)cc1", "relative_enthalpy_kcal_per_mol": 0.0}
{"isomer": "Cc1ccc(CC(=O)C[C@@H](O)C#N)cc1", "relative_enthalpy_kcal_per_mol": 3.2}
{"isomer": "CC#C[C@@H](O)C(=O)Cc1ccc(N)cc1", "relative_enthalpy_kcal_per_mol": 33.7}
{"isomer": "C=C(C)/C=C(\\C)c1ccc([N+](=O)[O-])cc1", "relative_enthalpy_kcal_per_mol": 74.9}